Reaction enthalpies from bond strengths (calculated, isolated molecules, 298.15 K, bond dissociation enthalpies in kJ/mol, machine-learned potential, ±2 kJ/mol)

CC(=O)c1ccnc(C=O)n1 + Br -> O=CBr + CC(=O)c1ccncn1; broken C-C in CC(=O)c1ccnc(C=O)n1 383.5, Br-H in Br 364.7; formed C-Br in O=CBr 283.1, C-H in CC(=O)c1ccncn1 456.8; ΔH 748.2 - 739.9 = 8.3 kJ/mol

CC(=O)c1ccnc(N)n1 + OO -> CC(=O)c1ccnc(O)n1 + NO; broken C-N in CC(=O)c1ccnc(N)n1 466.8, O-O in OO 209.5; formed C-O in CC(=O)c1ccnc(O)n1 494.9, N-O in NO 265.9; ΔH 676.3 - 760.8 = -84.5 kJ/mol

CC(=O)c1nccc(C(C)(C)C)n1 + S -> CC(C)(C)S + CC(=O)c1ncccn1; broken C-C in CC(=O)c1nccc(C(C)(C)C)n1 405.9, S-H in S 380.5; formed C-S in CC(C)(C)S 305.4, C-H in CC(=O)c1ncccn1 445.0; ΔH 786.4 - 750.4 = 36.0 kJ/mol